# Conformers (calculated, isolated molecules, atoms numbered as in the SMILES, hydrogens last, from a machine-learned potential, ±0.4 kJ/mol)

## NS(=O)(=O)[C@H]1CC[C@H]2[C@@H]3CCN[C@H]3[C@H]2CC1

conformer	shape	energy above the lowest (kJ/mol)
1	H17-N1-S2-O3 -1°; N1-S2-C5-C6 171°	0.00
2	H17-N1-S2-O3 -2°; N1-S2-C5-C6 59°	0.11
3	H17-N1-S2-O3 -129°; N1-S2-C5-C6 -61°	1.55
4	H17-N1-S2-O3 -128°; N1-S2-C5-C6 -66°	2.36
5	H17-N1-S2-O3 -131°; N1-S2-C5-C6 62°	2.51

## NS(=O)(=O)[C@H]1CC[C@H]2C[C@@H](NCn3cccc3)CC[C@H]21

conformer	shape	energy above the lowest (kJ/mol)
1	H21-N1-S2-O3 4°; N1-S2-C5-C6 -174°; C9-C10-N11-C12 -168°; C10-N11-C12-N13 53°; N11-C12-N13-C14 -100°; C7 on C8 axial; N11 on C10 axial; C5 on C20 equatorial	0.00
2	H21-N1-S2-O3 -122°; N1-S2-C5-C6 -52°; C9-C10-N11-C12 -167°; C10-N11-C12-N13 52°; N11-C12-N13-C14 -101°; C7 on C8 axial; N11 on C10 axial; C5 on C20 equatorial	0.25
3	H21-N1-S2-O3 -130°; N1-S2-C5-C6 68°; C9-C10-N11-C12 -145°; C10-N11-C12-N13 -58°; N11-C12-N13-C14 -72°; C7 on C8 axial; N11 on C10 axial; C5 on C20 equatorial	2.00
4	H21-N1-S2-O3 -3°; N1-S2-C5-C6 -175°; C9-C10-N11-C12 -91°; C10-N11-C12-N13 72°; N11-C12-N13-C14 -109°; C7 on C8 axial; N11 on C10 axial; C5 on C20 equatorial	4.94
5	H21-N1-S2-O3 -132°; N1-S2-C5-C6 68°; C9-C10-N11-C12 -72°; C10-N11-C12-N13 -172°; N11-C12-N13-C14 -75°; C7 on C8 axial; N11 on C10 axial; C5 on C20 equatorial	6.58

## NS(=O)(=O)[C@H]1CC[C@H]2C[C@@H](NCn3cccc3)CC[C@@H]21

conformer	shape	energy above the lowest (kJ/mol)
1	H21-N1-S2-O3 127°; N1-S2-C5-C6 64°; C9-C10-N11-C12 -71°; C10-N11-C12-N13 -52°; N11-C12-N13-C14 -68°; C7 on C8 equatorial; N11 on C10 equatorial; C5 on C20 equatorial	0.00
2	H21-N1-S2-O3 -6°; N1-S2-C5-C6 64°; C9-C10-N11-C12 -167°; C10-N11-C12-N13 52°; N11-C12-N13-C14 -100°; C7 on C8 equatorial; N11 on C10 equatorial; C5 on C20 equatorial	0.21
3	H21-N1-S2-O3 4°; N1-S2-C5-C6 -56°; C9-C10-N11-C12 -71°; C10-N11-C12-N13 -52°; N11-C12-N13-C14 -69°; C7 on C8 equatorial; N11 on C10 equatorial; C5 on C20 equatorial	0.82
4	H21-N1-S2-O3 -1°; N1-S2-C5-C6 -178°; C9-C10-N11-C12 -71°; C10-N11-C12-N13 -52°; N11-C12-N13-C14 -69°; C7 on C8 equatorial; N11 on C10 equatorial; C5 on C20 equatorial	2.80